# Reaction thermochemistry (computed, isolated molecules, 298.15 K, from a machine-learned potential, ±0.8 kcal/mol)

reaction: type, heat of reaction (kcal/mol)
COC(C#N)NC(=O)c1ccccc1 + O -> COC(N)C#N + O=C(O)c1ccccc1: hydrolysis of the C(=O)-N bond, 1.2
COC(C#N)NC(=O)c1ccccc1 + C -> COC(C#N)NC=O + Cc1ccccc1: exchange of groups with methane, 9.2
COC(C#N)NC(=O)c1ccccc1 + ClCl -> COC(C#N)NC(=O)c1ccccc1Cl + Cl: chlorination of the aromatic ring, -26.9
COC(C#N)NC(=O)c1ccccc1 + O[N+](=O)[O-] -> COC(C#N)NC(=O)c1cccc([N+](=O)[O-])c1 + O: nitration of the aromatic ring with nitric acid, -28.4
COC(C#N)NC(=O)c1ccccc1 + O -> COC(NC(=O)c1ccccc1)C(N)=O: addition of water to the C≡N bond, -25.6
COC(C#N)NC(=O)c1ccccc1 + O[N+](=O)[O-] -> COC(C#N)NC(=O)c1ccccc1[N+](=O)[O-] + O: nitration of the aromatic ring with nitric acid, -25.4
COC(C#N)NC(=O)c1ccccc1 + ClCl -> COC(Cl)(C#N)NC(=O)c1ccccc1 + Cl: chlorination of a saturated carbon, -25.4
COC(C#N)NC(=O)c1ccccc1 + C -> C#N + COC(C)NC(=O)c1ccccc1: exchange of groups with methane, 0.4
COC(C=O)NC(=O)c1ccccc1 + C -> CC=O + COCNC(=O)c1ccccc1: exchange of groups with methane, 4.0
COC(C=O)NC(=O)c1ccccc1 + OO -> COC(NC(=O)c1ccccc1)C(=O)O + O: oxidation of the C(=O)-H group with hydrogen peroxide, -86.6
COC(C=O)NC(=O)c1ccccc1 + C#N -> COC(NC(=O)c1ccccc1)C(O)C#N: addition of hydrogen cyanide to the carbonyl group, -15.5
COC(C=O)NC(=O)c1ccccc1 + O -> COC(NC(=O)c1ccccc1)C(O)O: hydration of the carbonyl group, -10.7
COC(C=O)NC(=O)c1ccccc1 + O -> COC(N)C=O + O=C(O)c1ccccc1: hydrolysis of the C(=O)-N bond, 4.9
COC(C=O)NC(=O)c1ccccc1 + ClCl -> COC(Cl)(C=O)NC(=O)c1ccccc1 + Cl: chlorination of a saturated carbon, -27.7
COC(C=O)NC(=O)c1ccccc1 + ClCl -> COC(C=O)NC(=O)c1ccc(Cl)cc1 + Cl: chlorination of the aromatic ring, -29.1
COC(C=O)NC(=O)c1ccccc1 + ClCl -> O=CC(NC(=O)c1ccccc1)OCCl + Cl: chlorination of a saturated carbon, -31.7
COC(CO)NC(=O)c1ccccc1 + ClCl -> COC(CO)NC(=O)c1ccccc1Cl + Cl: chlorination of the aromatic ring, -26.6
COC(CO)NC(=O)c1ccccc1 + ClCl -> COC(NC(=O)c1ccccc1)C(O)Cl + Cl: chlorination of a saturated carbon, -31.4
COC(CO)NC(=O)c1ccccc1 + ClCl -> COC(CO)NC(=O)c1ccc(Cl)cc1 + Cl: chlorination of the aromatic ring, -29.1
COC(CO)NC(=O)c1ccccc1 + C -> CO + COC(C)NC(=O)c1ccccc1: exchange of groups with methane, 7.6
COC(CO)NC(=O)c1ccccc1 -> C=C(NC(=O)c1ccccc1)OC + O: loss of water, 8.6
COC(CO)NC(=O)c1ccccc1 + O[N+](=O)[O-] -> COC(CO)NC(=O)c1ccccc1[N+](=O)[O-] + O: nitration of the aromatic ring with nitric acid, -24.8
COC(CO)NC(=O)c1ccccc1 -> COC(C=O)NC(=O)c1ccccc1 + [H][H]: loss of hydrogen from the alcohol, 21.9
COC(CO)NC(=O)c1ccccc1 + ClCl -> O=C(NC(CO)OCCl)c1ccccc1 + Cl: chlorination of a saturated carbon, -29.9
COC(F)NC(=O)c1ccccc1 + ClCl -> COC(F)NC(=O)c1ccccc1Cl + Cl: chlorination of the aromatic ring, -26.5
COC(F)NC(=O)c1ccccc1 + O[N+](=O)[O-] -> COC(F)NC(=O)c1cccc([N+](=O)[O-])c1 + O: nitration of the aromatic ring with nitric acid, -29.5
COC(F)NC(=O)c1ccccc1 + ClCl -> COC(F)NC(=O)c1cccc(Cl)c1 + Cl: chlorination of the aromatic ring, -28.7
COC(F)NC(=O)c1ccccc1 + C -> COC(F)NC=O + Cc1ccccc1: exchange of groups with methane, 8.9
COC(F)NC(=O)c1ccccc1 + ClCl -> COC(F)(Cl)NC(=O)c1ccccc1 + Cl: chlorination of a saturated carbon, -26.2
COC(F)NC(=O)c1ccccc1 + O[N+](=O)[O-] -> COC(F)NC(=O)c1ccccc1[N+](=O)[O-] + O: nitration of the aromatic ring with nitric acid, -24.5
COC(F)NC(=O)c1ccccc1 + ClCl -> O=C(NC(F)OCCl)c1ccccc1 + Cl: chlorination of a saturated carbon, -30.0
COC(F)NC(=O)c1ccccc1 + O -> COC(N)F + O=C(O)c1ccccc1: hydrolysis of the C(=O)-N bond, 0.2
COC(NC(=O)c1ccccc1)C(C)=O + CO -> COC(NC(=O)c1ccccc1)C(C)(O)OC: addition of methanol to the carbonyl group, -9.5
COC(NC(=O)c1ccccc1)C(C)=O + O[N+](=O)[O-] -> COC(NC(=O)c1ccc([N+](=O)[O-])cc1)C(C)=O + O: nitration of the aromatic ring with nitric acid, -29.4
COC(NC(=O)c1ccccc1)C(C)=O + NO -> COC(NC(=O)c1ccccc1)C(C)=NO + O: oxime formation, -11.0
COC(NC(=O)c1ccccc1)C(C)=O + [H][H] -> COC(NC(=O)c1ccccc1)C(C)O: hydrogenation of the C=O bond, -18.0
COC(NC(=O)c1ccccc1)C(C)=O + O[N+](=O)[O-] -> COC(NC(=O)c1cccc([N+](=O)[O-])c1)C(C)=O + O: nitration of the aromatic ring with nitric acid, -27.7
COC(NC(=O)c1ccccc1)C(C)=O + O -> COC(N)C(C)=O + O=C(O)c1ccccc1: hydrolysis of the C(=O)-N bond, 5.1
COC(NC(=O)c1ccccc1)C(C)=O + O -> COC(NC(=O)c1ccccc1)C(C)(O)O: hydration of the carbonyl group, -8.6
COC(NC(=O)c1ccccc1)C(C)=O + ClCl -> COC(NC(=O)c1ccccc1Cl)C(C)=O + Cl: chlorination of the aromatic ring, -26.2
COC(NC(=O)c1ccccc1)N(C)C + ClCl -> COC(NC(=O)c1ccccc1Cl)N(C)C + Cl: chlorination of the aromatic ring, -27.0
COC(NC(=O)c1ccccc1)N(C)C + O[N+](=O)[O-] -> COC(NC(=O)c1cccc([N+](=O)[O-])c1)N(C)C + O: nitration of the aromatic ring with nitric acid, -29.7
COC(NC(=O)c1ccccc1)N(C)C + C -> COC(NC=O)N(C)C + Cc1ccccc1: exchange of groups with methane, 8.8
COC(NC(=O)c1ccccc1)N(C)C + ClCl -> COC(Cl)(NC(=O)c1ccccc1)N(C)C + Cl: chlorination of a saturated carbon, -31.6
COC(NC(=O)c1ccccc1)N(C)C + O[N+](=O)[O-] -> COC(NC(=O)c1ccc([N+](=O)[O-])cc1)N(C)C + O: nitration of the aromatic ring with nitric acid, -29.4
COC(NC(=O)c1ccccc1)N(C)C + ClCl -> COC(NC(=O)c1ccc(Cl)cc1)N(C)C + Cl: chlorination of the aromatic ring, -29.3
COC(NC(=O)c1ccccc1)N(C)C + O -> COC(N)N(C)C + O=C(O)c1ccccc1: hydrolysis of the C(=O)-N bond, 3.2
COC(NC(=O)c1ccccc1)N(C)C + ClCl -> CN(C)C(NC(=O)c1ccccc1)OCCl + Cl: chlorination of a saturated carbon, -30.7
COC(NC(=O)c1ccccc1)SC + O[N+](=O)[O-] -> COC(NC(=O)c1ccc([N+](=O)[O-])cc1)SC + O: nitration of the aromatic ring with nitric acid, -29.2
COC(NC(=O)c1ccccc1)SC + ClCl -> COC(Cl)(NC(=O)c1ccccc1)SC + Cl: chlorination of a saturated carbon, -27.4
COC(NC(=O)c1ccccc1)SC + ClCl -> COC(NC(=O)c1ccc(Cl)cc1)SC + Cl: chlorination of the aromatic ring, -29.1
COC(NC(=O)c1ccccc1)SC + O[N+](=O)[O-] -> COC(NC(=O)c1ccccc1[N+](=O)[O-])SC + O: nitration of the aromatic ring with nitric acid, -25.8
COC(NC(=O)c1ccccc1)SC + ClCl -> COC(NC(=O)c1ccccc1Cl)SC + Cl: chlorination of the aromatic ring, -27.0
COC(NC(=O)c1ccccc1)SC + ClCl -> CSC(NC(=O)c1ccccc1)OCCl + Cl: chlorination of a saturated carbon, -31.0
COC(NC(=O)c1ccccc1)SC + O -> COC(N)SC + O=C(O)c1ccccc1: hydrolysis of the C(=O)-N bond, 2.3
COC(NC(=O)c1ccccc1)SC + C -> COC(NC=O)SC + Cc1ccccc1: exchange of groups with methane, 8.9
COC(NC(=O)c1ccccc1)[N+](=O)[O-] + O -> COC(N)[N+](=O)[O-] + O=C(O)c1ccccc1: hydrolysis of the C(=O)-N bond, 0.6
COC(NC(=O)c1ccccc1)[N+](=O)[O-] + ClCl -> O=C(NC(OCCl)[N+](=O)[O-])c1ccccc1 + Cl: chlorination of a saturated carbon, -29.5
COC(NC(=O)c1ccccc1)[N+](=O)[O-] + ClCl -> COC(Cl)(NC(=O)c1ccccc1)[N+](=O)[O-] + Cl: chlorination of a saturated carbon, -23.8
COC(NC(=O)c1ccccc1)[N+](=O)[O-] + ClCl -> COC(NC(=O)c1ccccc1Cl)[N+](=O)[O-] + Cl: chlorination of the aromatic ring, -26.3
COC(NC(=O)c1ccccc1)[N+](=O)[O-] + O[N+](=O)[O-] -> COC(NC(=O)c1cccc([N+](=O)[O-])c1)[N+](=O)[O-] + O: nitration of the aromatic ring with nitric acid, -29.2
COC(NC(=O)c1ccccc1)[N+](=O)[O-] + ClCl -> COC(NC(=O)c1cccc(Cl)c1)[N+](=O)[O-] + Cl: chlorination of the aromatic ring, -28.7
COC(NC(=O)c1ccccc1)[N+](=O)[O-] + C -> COC(NC=O)[N+](=O)[O-] + Cc1ccccc1: exchange of groups with methane, 9.8
COC(NC(=O)c1ccccc1)[N+](=O)[O-] + O[N+](=O)[O-] -> COC(NC(=O)c1ccc([N+](=O)[O-])cc1)[N+](=O)[O-] + O: nitration of the aromatic ring with nitric acid, -28.7
COC(O)NC(=O)c1ccccc1 + ClCl -> COC(O)(Cl)NC(=O)c1ccccc1 + Cl: chlorination of a saturated carbon, -33.7
COC(O)NC(=O)c1ccccc1 + C -> COC(O)NC=O + Cc1ccccc1: exchange of groups with methane, 9.7
COC(O)NC(=O)c1ccccc1 + ClCl -> COC(O)NC(=O)c1ccccc1Cl + Cl: chlorination of the aromatic ring, -25.5
COC(O)NC(=O)c1ccccc1 + O[N+](=O)[O-] -> COC(O)NC(=O)c1ccccc1[N+](=O)[O-] + O: nitration of the aromatic ring with nitric acid, -23.0
COC(O)NC(=O)c1ccccc1 -> COC(=O)NC(=O)c1ccccc1 + [H][H]: loss of hydrogen from the alcohol, 4.1
COC(O)NC(=O)c1ccccc1 + ClCl -> O=C(NC(O)OCCl)c1ccccc1 + Cl: chlorination of a saturated carbon, -31.3
COC(O)NC(=O)c1ccccc1 + ClCl -> COC(O)NC(=O)c1ccc(Cl)cc1 + Cl: chlorination of the aromatic ring, -27.8
COC(O)NC(=O)c1ccccc1 + O -> COC(N)O + O=C(O)c1ccccc1: hydrolysis of the C(=O)-N bond, 2.7
COCNC(=O)c1ccccc1 + ClCl -> O=C(NCOCCl)c1ccccc1 + Cl: chlorination of a saturated carbon, -31.7
COCNC(=O)c1ccccc1 + O -> COCN + O=C(O)c1ccccc1: hydrolysis of the C(=O)-N bond, 3.3
COCNC(=O)c1ccccc1 + ClCl -> COC(Cl)NC(=O)c1ccccc1 + Cl: chlorination of a saturated carbon, -32.0
COCNC(=O)c1ccccc1 + ClCl -> COCNC(=O)c1ccc(Cl)cc1 + Cl: chlorination of the aromatic ring, -29.2
COCNC(=O)c1ccccc1 + O[N+](=O)[O-] -> COCNC(=O)c1ccccc1[N+](=O)[O-] + O: nitration of the aromatic ring with nitric acid, -24.0
COCNC(=O)c1ccccc1 + ClCl -> COCNC(=O)c1ccccc1Cl + Cl: chlorination of the aromatic ring, -27.1
COCNC(=O)c1ccccc1 + C -> COCNC=O + Cc1ccccc1: exchange of groups with methane, 10.1
COCNC(=O)c1ccccc1 + O[N+](=O)[O-] -> COCNC(=O)c1ccc([N+](=O)[O-])cc1 + O: nitration of the aromatic ring with nitric acid, -29.3
CS(=O)(=O)C(C#N)NC(=O)c1ccccc1 + O[N+](=O)[O-] -> CS(=O)(=O)C(C#N)NC(=O)c1ccccc1[N+](=O)[O-] + O: nitration of the aromatic ring with nitric acid, -25.4
CS(=O)(=O)C(C#N)NC(=O)c1ccccc1 + C -> C#N + CC(NC(=O)c1ccccc1)S(C)(=O)=O: exchange of groups with methane, -2.6
CS(=O)(=O)C(C#N)NC(=O)c1ccccc1 + C -> CS(=O)(=O)C(C#N)NC=O + Cc1ccccc1: exchange of groups with methane, 10.1
CS(=O)(=O)C(C#N)NC(=O)c1ccccc1 + ClCl -> CS(=O)(=O)C(Cl)(C#N)NC(=O)c1ccccc1 + Cl: chlorination of a saturated carbon, -20.7
CS(=O)(=O)C(C#N)NC(=O)c1ccccc1 + O -> CS(=O)(=O)C(NC(=O)c1ccccc1)C(N)=O: addition of water to the C≡N bond, -29.4
CS(=O)(=O)C(C#N)NC(=O)c1ccccc1 + ClCl -> N#CC(NC(=O)c1ccccc1)S(=O)(=O)CCl + Cl: chlorination of a saturated carbon, -21.4
CS(=O)(=O)C(C#N)NC(=O)c1ccccc1 + ClCl -> CS(=O)(=O)C(C#N)NC(=O)c1ccccc1Cl + Cl: chlorination of the aromatic ring, -26.2
CS(=O)(=O)C(C#N)NC(=O)c1ccccc1 + O[N+](=O)[O-] -> CS(=O)(=O)C(C#N)NC(=O)c1cccc([N+](=O)[O-])c1 + O: nitration of the aromatic ring with nitric acid, -28.0
CS(=O)(=O)C(Cl)NC(=O)c1ccccc1 + C -> CS(=O)(=O)C(Cl)NC=O + Cc1ccccc1: exchange of groups with methane, 9.9
CS(=O)(=O)C(Cl)NC(=O)c1ccccc1 + O -> CS(=O)(=O)C(N)Cl + O=C(O)c1ccccc1: hydrolysis of the C(=O)-N bond, 1.6
CS(=O)(=O)C(Cl)NC(=O)c1ccccc1 + ClCl -> O=C(NC(Cl)S(=O)(=O)CCl)c1ccccc1 + Cl: chlorination of a saturated carbon, -22.0
CS(=O)(=O)C(Cl)NC(=O)c1ccccc1 + O[N+](=O)[O-] -> CS(=O)(=O)C(Cl)NC(=O)c1ccc([N+](=O)[O-])cc1 + O: nitration of the aromatic ring with nitric acid, -28.6
CS(=O)(=O)C(Cl)NC(=O)c1ccccc1 + O[N+](=O)[O-] -> CS(=O)(=O)C(Cl)NC(=O)c1cccc([N+](=O)[O-])c1 + O: nitration of the aromatic ring with nitric acid, -28.5
CS(=O)(=O)C(Cl)NC(=O)c1ccccc1 + ClCl -> CS(=O)(=O)C(Cl)NC(=O)c1ccccc1Cl + Cl: chlorination of the aromatic ring, -26.0
CS(=O)(=O)C(Cl)NC(=O)c1ccccc1 + ClCl -> CS(=O)(=O)C(Cl)NC(=O)c1ccc(Cl)cc1 + Cl: chlorination of the aromatic ring, -28.5
CS(=O)(=O)C(Cl)NC(=O)c1ccccc1 + O -> CS(=O)(=O)C(O)NC(=O)c1ccccc1 + Cl: exchange of chlorine for hydroxyl, -0.9